Isomers of C7H6FNO2S, calculated (gas phase, 298.15 K, from a machine-learned potential, ±0.02 eV):

| isomer | relative enthalpy (eV) |
| --- | --- |
| CSc1cccc([N+](=O)[O-])c1F | 3.176 |
| O=C(O)N(S)c1ccc(F)cc1 | 0.000 |